Reaction enthalpies from bond strengths (computed, gas phase, 298.15 K, bond dissociation enthalpies in kJ/mol, ±2 kJ/mol):

CC(=O)NC(Br)CCN + Cl → NCl + CCC(Br)NC(C)=O: ΔH 122 kJ/mol
  broken: N-C in CC(=O)NC(Br)CCN 371, Cl-H in Cl 431
  formed: N-Cl in NCl 256, C-H in CCC(Br)NC(C)=O 424